Conformers (calculated, isolated molecules, atoms numbered as in the SMILES, hydrogens last, machine-learned potential, ±0.4 kJ/mol)

O=N[C@H](C[C@H]1CO1)c1cccs1

{"conformer": "1", "shape": "O1-N2-C3-C4 -116°; N2-C3-C4-C5 180°; C3-C4-C5-C6 -140°; N2-C3-C8-C9 -119°", "relative_energy_kj_per_mol": 0.00}
{"conformer": "2", "shape": "O1-N2-C3-C4 -114°; N2-C3-C4-C5 176°; C3-C4-C5-C6 96°; N2-C3-C8-C9 -121°", "relative_energy_kj_per_mol": 2.61}
{"conformer": "3", "shape": "O1-N2-C3-C4 -127°; N2-C3-C4-C5 63°; C3-C4-C5-C6 89°; N2-C3-C8-C9 -100°", "relative_energy_kj_per_mol": 4.45}
{"conformer": "4", "shape": "O1-N2-C3-C4 -132°; N2-C3-C4-C5 82°; C3-C4-C5-C6 -18°; N2-C3-C8-C9 -102°", "relative_energy_kj_per_mol": 4.87}
{"conformer": "5", "shape": "O1-N2-C3-C4 -123°; N2-C3-C4-C5 71°; C3-C4-C5-C6 -144°; N2-C3-C8-C9 -104°", "relative_energy_kj_per_mol": 6.05}

O=N[C@H](C[C@@H]1CO1)c1cccs1

{"conformer": "1", "shape": "O1-N2-C3-C4 -131°; N2-C3-C4-C5 67°; C3-C4-C5-C6 141°; N2-C3-C8-C9 -102°", "relative_energy_kj_per_mol": 0.00}
{"conformer": "2", "shape": "O1-N2-C3-C4 -117°; N2-C3-C4-C5 178°; C3-C4-C5-C6 -91°; N2-C3-C8-C9 -109°", "relative_energy_kj_per_mol": 1.12}
{"conformer": "3", "shape": "O1-N2-C3-C4 10°; N2-C3-C4-C5 175°; C3-C4-C5-C6 -93°; N2-C3-C8-C9 68°", "relative_energy_kj_per_mol": 4.51}
{"conformer": "4", "shape": "O1-N2-C3-C4 26°; N2-C3-C4-C5 67°; C3-C4-C5-C6 -103°; N2-C3-C8-C9 -93°", "relative_energy_kj_per_mol": 5.15}
{"conformer": "5", "shape": "O1-N2-C3-C4 -116°; N2-C3-C4-C5 175°; C3-C4-C5-C6 150°; N2-C3-C8-C9 -121°", "relative_energy_kj_per_mol": 5.32}

O=N[C@H](CCC(=O)O)c1ccc(C(F)(F)F)cc1

{"conformer": "1", "shape": "O1-N2-C3-C4 -106°; N2-C3-C4-C5 -168°; C3-C4-C5-C6 -63°; C4-C5-C6-O7 -1°; C5-C6-O8-H24 180°", "relative_energy_kj_per_mol": 0.00}
{"conformer": "2", "shape": "O1-N2-C3-C4 -111°; N2-C3-C4-C5 -169°; C3-C4-C5-C6 -64°; C4-C5-C6-O7 -2°; C5-C6-O8-H24 179°", "relative_energy_kj_per_mol": 0.02}
{"conformer": "3", "shape": "O1-N2-C3-C4 -105°; N2-C3-C4-C5 178°; C3-C4-C5-C6 -63°; C4-C5-C6-O7 99°; C5-C6-O8-H24 177°", "relative_energy_kj_per_mol": 2.78}
{"conformer": "4", "shape": "O1-N2-C3-C4 9°; N2-C3-C4-C5 71°; C3-C4-C5-C6 69°; C4-C5-C6-O7 -1°; C5-C6-O8-H24 -180°", "relative_energy_kj_per_mol": 2.78}
{"conformer": "5", "shape": "O1-N2-C3-C4 -119°; N2-C3-C4-C5 65°; C3-C4-C5-C6 178°; C4-C5-C6-O7 3°; C5-C6-O8-H24 -179°", "relative_energy_kj_per_mol": 4.14}

O=N[C@H](CCCO)Cc1ccccc1

{"conformer": "1", "shape": "O1-N2-C3-C4 -117°; N2-C3-C4-C5 66°; C3-C4-C5-C6 177°; C4-C5-C6-O7 -62°; C5-C6-O7-H22 -179°", "relative_energy_kj_per_mol": 0.00}
{"conformer": "2", "shape": "O1-N2-C3-C4 -126°; N2-C3-C4-C5 68°; C3-C4-C5-C6 -178°; C4-C5-C6-O7 61°; C5-C6-O7-H22 64°", "relative_energy_kj_per_mol": 0.38}
{"conformer": "3", "shape": "O1-N2-C3-C4 -127°; N2-C3-C4-C5 65°; C3-C4-C5-C6 175°; C4-C5-C6-O7 -61°; C5-C6-O7-H22 -66°", "relative_energy_kj_per_mol": 0.67}
{"conformer": "4", "shape": "O1-N2-C3-C4 -119°; N2-C3-C4-C5 66°; C3-C4-C5-C6 179°; C4-C5-C6-O7 60°; C5-C6-O7-H22 64°", "relative_energy_kj_per_mol": 1.86}
{"conformer": "5", "shape": "O1-N2-C3-C4 -107°; N2-C3-C4-C5 -178°; C3-C4-C5-C6 -60°; C4-C5-C6-O7 76°; C5-C6-O7-H22 -179°", "relative_energy_kj_per_mol": 2.63}